A relaxed molecule, computed positions (bohr). Atoms in the order of the SMILES, hydrogens last

# CP(C)CSC(=O)CC1CCC1

atom	x (bohr)	y (bohr)	z (bohr)
C1	-3.107	2.156	8.512
P2	-1.773	-0.643	6.946
C3	-4.461	-1.479	4.924
C4	0.197	1.044	4.603
S5	1.566	-1.087	2.327
C6	-0.391	-0.482	-0.323
O7	-2.086	1.047	-0.331
C8	0.320	-2.037	-2.607
C9	1.208	-0.339	-4.740
C10	3.786	1.011	-4.483
C11	4.203	0.539	-7.334
C12	2.205	-1.583	-7.182
H13	-3.915	3.482	7.157
H14	-1.643	3.109	9.602
H15	-4.580	1.557	9.821
H16	-5.159	0.137	3.856
H17	-3.897	-2.958	3.608
H18	-5.967	-2.229	6.112
H19	1.749	1.990	5.570
H20	-0.896	2.430	3.531
H21	-1.366	-3.081	-3.180
H22	1.790	-3.398	-2.117
H23	-0.265	1.031	-5.185
H24	5.085	-0.112	-3.343
H25	3.796	2.950	-3.802
H26	3.525	2.123	-8.460
H27	6.095	0.032	-7.956
H28	0.896	-1.809	-8.751
H29	3.086	-3.401	-6.768

Bonds of each atom but hydrogen, with their lengths:
C1: P2 3.474, H13 2.061, H14 2.059, H15 2.060
P2: C1 3.474, C3 3.466, C4 3.495
C3: P2 3.466, H16 2.059, H17 2.058, H18 2.060
C4: P2 3.495, S5 3.405, H19 2.059, H20 2.065
S5: C4 3.405, C6 3.349
C6: S5 3.349, O7 2.283, C8 2.853
O7: C6 2.283
C8: C6 2.853, C9 2.867, H21 2.064, H22 2.062
C9: C8 2.867, C10 2.921, C12 2.916, H23 2.060
C10: C9 2.921, C11 2.920, H24 2.061, H25 2.055
C11: C10 2.920, C12 2.919, H26 2.058, H27 2.055
C12: C9 2.916, C11 2.919, H28 2.056, H29 2.062

Double bond: C6=O7